**Calculated electron affinities of radicals (isolated molecules, 298.15 K, machine-learned potential, ±3 kJ/mol)**

radical	anion	electron affinity (kJ/mol)
CC(C)C1(NCC2Cc3nn[nH]c3CN2)[N]CCc2cnccc21	CC(C)C1(NCC2Cc3nn[nH]c3CN2)[N-]CCc2cnccc21	175.9
CC(C)C1([N]CC2Cc3nn[nH]c3CN2)NCCc2cnccc21	CC(C)C1([N-]CC2Cc3nn[nH]c3CN2)NCCc2cnccc21	195.8
CC(C)C1(NCC2Cc3nn[nH]c3C[N]2)NCCc2cnccc21	CC(C)C1(NCC2Cc3nn[nH]c3C[N-]2)NCCc2cnccc21	209.5
CC(C)C1(NCC2CC3=C(CN2)[N]N=N3)NCCc2cnccc21	CC(C)C1(NCC2Cc3nn[n-]c3CN2)NCCc2cnccc21	313.9